## Calculated bond dissociation enthalpies (gas phase, 298.15 K, some bonds left out, from a machine-learned potential, ±0.5 kcal/mol)

### NC(=O)CC(=O)c1cccc(Cl)c1

| bond | radicals formed | bond dissociation enthalpy (kcal/mol) |
| --- | --- | --- |
| C-H | NC(=O)CC(=O)c1cc[c]c(Cl)c1 + [H] | 114.6 |
| N-H | [NH]C(=O)CC(=O)c1cccc(Cl)c1 + [H] | 114.2 |
| C-H | NC(=O)CC(=O)c1[c]c(Cl)ccc1 + [H] | 114.0 |
| C-H | NC(=O)CC(=O)c1c[c]cc(Cl)c1 + [H] | 113.3 |
| C-H | NC(=O)CC(=O)c1[c]ccc(Cl)c1 + [H] | 113.0 |
| C-N | [NH2] + O=[C]CC(=O)c1cccc(Cl)c1 | 102.4 |
| C-C | NC(=O)C[C]=O + Clc1c[c]ccc1 | 98.9 |
| C-Cl | NC(=O)CC(=O)c1c[c]ccc1 + [Cl] | 96.4 |
| C-H | NC(=O)[CH]C(=O)c1cccc(Cl)c1 + [H] | 91.5 |
| C-C | N[C]=O + [CH2]C(=O)c1cccc(Cl)c1 | 82.3 |
| C-C | [CH2]C(N)=O + O=[C]c1cccc(Cl)c1 | 81.9 |

### Oc1ccsn1

| bond | radicals formed | bond dissociation enthalpy (kcal/mol) |
| --- | --- | --- |
| C-H | Oc1[c]csn1 + [H] | 117.8 |
| C-H | Oc1c[c]sn1 + [H] | 117.0 |
| C-O | [OH] + [c]1ccsn1 | 114.5 |
| O-H | [O]c1ccsn1 + [H] | 91.6 |

### COCOC(=O)C(O)CO

| bond | radicals formed | bond dissociation enthalpy (kcal/mol) |
| --- | --- | --- |
| O-H | COCOC(=O)C([O])CO + [H] | 111.7 |
| O-H | COCOC(=O)C(O)C[O] + [H] | 107.2 |
| C-O | COC[O] + O=[C]C(O)CO | 99.1 |
| C-H | CO[CH]OC(=O)C(O)CO + [H] | 98.7 |
| C-H | [CH2]OCOC(=O)C(O)CO + [H] | 98.3 |
| C-O | [CH2]C(O)C(=O)OCOC + [OH] | 96.9 |
| C-H | COCOC(=O)C(O)[CH]O + [H] | 95.8 |
| C-O | [CH2]OC + [O]C(=O)C(O)CO | 93.2 |
| C-O | COCOC(=O)[CH]CO + [OH] | 92.0 |
| C-O | C[O] + [CH2]OC(=O)C(O)CO | 89.7 |
| C-C | COCO[C]=O + O[CH]CO | 89.1 |
| C-H | COCOC(=O)[C](O)CO + [H] | 86.4 |
| C-O | [CH3] + [O]COC(=O)C(O)CO | 83.6 |
| C-C | COCOC(=O)[CH]O + [CH2]O | 74.6 |

### C#CC1CCCC(C(=O)OC)N1

| bond | radicals formed | bond dissociation enthalpy (kcal/mol) |
| --- | --- | --- |
| C-H | [C]#CC1CCCC(C(=O)OC)N1 + [H] | 133.3 |
| C-C | [C]#C + COC(=O)C1CCC[CH]N1 | 117.2 |
| C-H | C#CC1[CH]CCC(C(=O)OC)N1 + [H] | 101.4 |
| C-H | C#CC1CC[CH]C(C(=O)OC)N1 + [H] | 101.1 |
| C-H | C#CC1CCCC(C(=O)O[CH2])N1 + [H] | 100.5 |
| C-O | C#CC1CCCC([C]=O)N1 + C[O] | 100.3 |
| C-H | C#CC1C[CH]CC(C(=O)OC)N1 + [H] | 99.9 |
| N-H | C#CC1CCCC(C(=O)OC)[N]1 + [H] | 98.7 |
| C-C | C#CC1CCC[CH]N1 + CO[C]=O | 86.6 |
| C-H | C#C[C]1CCCC(C(=O)OC)N1 + [H] | 81.8 |

### Cc1cc(NO)cc(SC2CCCSC2)c1S

| bond | radicals formed | bond dissociation enthalpy (kcal/mol) |
| --- | --- | --- |
| C-H | Cc1[c]c(NO)cc(SC2CCCSC2)c1S + [H] | 114.1 |
| C-H | Cc1cc(NO)[c]c(SC2CCCSC2)c1S + [H] | 113.4 |
| C-C | [CH3] + ONc1c[c]c(S)c(SC2CCCSC2)c1 | 104.4 |
| C-H | Cc1cc(NO)cc(SC2[CH]CCSC2)c1S + [H] | 99.8 |
| C-H | Cc1cc(NO)cc(SC2C[CH]CSC2)c1S + [H] | 98.2 |
| C-H | Cc1cc(NO)cc(SC2[CH]SCCC2)c1S + [H] | 95.4 |
| C-H | Cc1cc(NO)cc(SC2CC[CH]SC2)c1S + [H] | 93.5 |
| C-H | Cc1cc(NO)cc(S[C]2CCCSC2)c1S + [H] | 92.4 |
| C-S | Cc1[c]c(SC2CCCSC2)cc(NO)c1 + [SH] | 90.2 |
| C-H | [CH2]c1cc(NO)cc(SC2CCCSC2)c1S + [H] | 90.0 |
| C-S | Cc1cc(NO)c[c]c1S + [S]C1CCCSC1 | 89.3 |
| C-N | Cc1c[c]cc(SC2CCCSC2)c1S + [NH]O | 84.3 |
| S-H | Cc1cc(NO)cc(SC2CCCSC2)c1[S] + [H] | 80.5 |
| N-H | Cc1cc([N]O)cc(SC2CCCSC2)c1S + [H] | 72.7 |
| O-H | Cc1cc(N[O])cc(SC2CCCSC2)c1S + [H] | 71.0 |
| C-S | Cc1cc(NO)cc([S])c1S + [CH]1CCCSC1 | 64.9 |
| N-O | Cc1cc([NH])cc(SC2CCCSC2)c1S + [OH] | 48.0 |

### COC(O)(CC(=O)O)C(F)F

| bond | radicals formed | bond dissociation enthalpy (kcal/mol) |
| --- | --- | --- |
| C-F | COC(O)([CH]F)CC(=O)O + [F] | 122.0 |
| O-H | COC([O])(CC(=O)O)C(F)F + [H] | 111.4 |
| O-H | COC(O)(CC([O])=O)C(F)F + [H] | 110.6 |
| C-O | COC(O)(C[C]=O)C(F)F + [OH] | 109.9 |
| C-H | COC(O)(CC(=O)O)[C](F)F + [H] | 100.6 |
| C-O | CO[C](CC(=O)O)C(F)F + [OH] | 99.9 |
| C-H | COC(O)([CH]C(=O)O)C(F)F + [H] | 97.5 |
| C-H | [CH2]OC(O)(CC(=O)O)C(F)F + [H] | 96.8 |
| C-C | [CH2]C(O)(OC)C(F)F + O=[C]O | 93.7 |
| C-C | CO[C](O)CC(=O)O + F[CH]F | 89.8 |
| C-O | [CH3] + [O]C(O)(CC(=O)O)C(F)F | 85.9 |
| C-O | C[O] + O=C(O)C[C](O)C(F)F | 85.7 |
| C-C | CO[C](O)C(F)F + [CH2]C(=O)O | 84.2 |

### Cc1nccc(CN)n1

| bond | radicals formed | bond dissociation enthalpy (kcal/mol) |
| --- | --- | --- |
| C-H | Cc1nc[c]c(CN)n1 + [H] | 114.3 |
| C-H | Cc1n[c]cc(CN)n1 + [H] | 106.1 |
| C-C | [CH3] + NCc1ccn[c]n1 | 102.2 |
| N-H | Cc1nccc(C[NH])n1 + [H] | 99.6 |
| C-H | [CH2]c1nccc(CN)n1 + [H] | 92.5 |
| C-C | Cc1n[c]ccn1 + [CH2]N | 91.8 |
| C-N | [CH2]c1ccnc(C)n1 + [NH2] | 75.7 |
| C-H | Cc1nccc([CH]N)n1 + [H] | 75.6 |

### CC(=O)NC=CC=CS(C)=O

| bond | radicals formed | bond dissociation enthalpy (kcal/mol) |
| --- | --- | --- |
| C-C | [CH]=CNC(C)=O + [CH]=CS(C)=O | 118.5 |
| C-N | CC([NH])=O + [CH]=CC=CS(C)=O | 112.4 |
| C-H | CC(=O)N[C]=CC=CS(C)=O + [H] | 111.9 |
| C-H | CC(=O)NC=CC=[C]S(C)=O + [H] | 109.7 |
| C-H | CC(=O)NC=[C]C=CS(C)=O + [H] | 106.5 |
| C-H | [CH2]S(=O)C=CC=CNC(C)=O + [H] | 102.9 |
| C-H | CC(=O)NC=C[C]=CS(C)=O + [H] | 100.6 |
| C-H | [CH2]C(=O)NC=CC=CS(C)=O + [H] | 97.8 |
| C-C | [CH3] + CS(=O)C=CC=CN[C]=O | 90.1 |
| N-H | CC(=O)[N]C=CC=CS(C)=O + [H] | 89.3 |
| C-N | C[C]=O + CS(=O)C=CC=C[NH] | 76.4 |
| C-S | [CH]=CC=CNC(C)=O + C[S]=O | 66.3 |
| C-S | CC(=O)NC=CC=C[S]=O + [CH3] | 49.3 |